## Computed conformers (gas phase, atoms numbered as in the SMILES, hydrogens last, ±0.1 kcal/mol)

### C(=N/[C@@H]1C[C@H]2CCCC[C@@H]2CS1)/C1CCCC1

conformer	shape	energy above the lowest (kcal/mol)
1	C1-N2-C3-C4 -161°; N2-C1-C13-C14 127°; N2 on C3 axial; C6 on C5 equatorial; C9 on C10 equatorial; C4 on C5 equatorial; C11 on C10 equatorial	0.00
2	C1-N2-C3-C4 -113°; N2-C1-C13-C14 148°; N2 on C3 axial; C6 on C5 equatorial; C9 on C10 equatorial; C4 on C5 equatorial; C11 on C10 equatorial	1.09
3	C1-N2-C3-C4 -163°; N2-C1-C13-C14 -112°	6.37
4	C1-N2-C3-C4 -163°; N2-C1-C13-C14 -118°	6.42
5	C1-N2-C3-C4 -163°; N2-C1-C13-C14 -117°	6.47

### C(=N\[C@@H]1C[C@@H]2CCCC[C@H]2CS1)/C1CCCC1

conformer	shape	energy above the lowest (kcal/mol)
1	C1-N2-C3-C4 -129°; N2-C1-C13-C14 1°; N2 on C3 equatorial; C6 on C5 equatorial; C9 on C10 equatorial; C4 on C5 equatorial; C11 on C10 equatorial	0.00
2	C1-N2-C3-C4 -127°; N2-C1-C13-C14 1°; N2 on C3 equatorial; C6 on C5 equatorial; C9 on C10 equatorial; C4 on C5 equatorial; C11 on C10 equatorial	0.27
3	C1-N2-C3-C4 121°; N2-C1-C13-C14 118°; N2 on C3 equatorial; C6 on C5 equatorial; C9 on C10 equatorial; C4 on C5 equatorial; C11 on C10 equatorial	0.38
4	C1-N2-C3-C4 -138°; N2-C1-C13-C14 116°; N2 on C3 equatorial; C6 on C5 equatorial; C9 on C10 equatorial; C4 on C5 equatorial; C11 on C10 equatorial	0.39
5	C1-N2-C3-C4 -133°; N2-C1-C13-C14 117°; N2 on C3 equatorial; C6 on C5 equatorial; C9 on C10 equatorial; C4 on C5 equatorial; C11 on C10 equatorial	0.53

### C=C(C)COC(=O)OCC1CCC1

conformer	shape	energy above the lowest (kcal/mol)
1	C1-C2-C4-O5 123°; C2-C4-O5-C6 175°; C4-O5-C6-O7 -1°; O5-C6-O8-C9 179°; C6-O8-C9-C10 -82°	0.00
2	C1-C2-C4-O5 124°; C2-C4-O5-C6 178°; C4-O5-C6-O7 1°; O5-C6-O8-C9 -177°; C6-O8-C9-C10 82°	0.00
3	C1-C2-C4-O5 -118°; C2-C4-O5-C6 87°; C4-O5-C6-O7 6°; O5-C6-O8-C9 -178°; C6-O8-C9-C10 -178°	0.00
4	C1-C2-C4-O5 -123°; C2-C4-O5-C6 -178°; C4-O5-C6-O7 1°; O5-C6-O8-C9 179°; C6-O8-C9-C10 -179°	0.05
5	C1-C2-C4-O5 -1°; C2-C4-O5-C6 180°; C4-O5-C6-O7 0°; O5-C6-O8-C9 180°; C6-O8-C9-C10 -179°	0.22